Conformers, computed (gas phase, atoms numbered as in the SMILES, hydrogens last, machine-learned potential, ±0.1 kcal/mol)

**C=CO[C@@H](/C=C/C(N)=O)C(F)(F)F**

conformer  shape                                                                                      energy above the lowest (kcal/mol)
1          C1-C2-O3-C4 -9°; C2-O3-C4-C5 84°; O3-C4-C5-C6 5°; C5-C6-C7-N8 -177°; C6-C7-N8-H20 4°       0.00
2          C1-C2-O3-C4 -2°; C2-O3-C4-C5 77°; O3-C4-C5-C6 -146°; C5-C6-C7-N8 177°; C6-C7-N8-H20 -174°  1.08
3          C1-C2-O3-C4 168°; C2-O3-C4-C5 150°; O3-C4-C5-C6 -3°; C5-C6-C7-N8 -177°; C6-C7-N8-H20 6°    1.12
4          C1-C2-O3-C4 -9°; C2-O3-C4-C5 86°; O3-C4-C5-C6 0°; C5-C6-C7-N8 -28°; C6-C7-N8-H20 -24°      1.63

**C=CO[C@@H](/C=C\C(N)=O)C(F)(F)F**

conformer  shape                                                                                        energy above the lowest (kcal/mol)
1          C1-C2-O3-C4 1°; C2-O3-C4-C5 82°; O3-C4-C5-C6 -138°; C5-C6-C7-N8 -168°; C6-C7-N8-H20 9°       0.00
2          C1-C2-O3-C4 -169°; C2-O3-C4-C5 80°; O3-C4-C5-C6 -114°; C5-C6-C7-N8 -163°; C6-C7-N8-H20 176°  1.51
3          C1-C2-O3-C4 -2°; C2-O3-C4-C5 80°; O3-C4-C5-C6 -135°; C5-C6-C7-N8 -52°; C6-C7-N8-H20 -173°    1.61
4          C1-C2-O3-C4 172°; C2-O3-C4-C5 148°; O3-C4-C5-C6 -141°; C5-C6-C7-N8 -178°; C6-C7-N8-H20 4°    1.98

**C=CO[C@@H](/C=C/C(N)=O)CC(C)=O**

conformer  shape                                                                                      energy above the lowest (kcal/mol)
1          C1-C2-O3-C4 0°; C2-O3-C4-C5 73°; O3-C4-C5-C6 -150°; C5-C6-C7-N8 -179°; C6-C7-N8-H20 -178°  0.00
2          C1-C2-O3-C4 -1°; C2-O3-C4-C5 161°; O3-C4-C5-C6 -142°; C5-C6-C7-N8 -178°; C6-C7-N8-H20 -2°  0.38
3          C1-C2-O3-C4 -5°; C2-O3-C4-C5 80°; O3-C4-C5-C6 11°; C5-C6-C7-N8 21°; C6-C7-N8-H20 22°       1.09
4          C1-C2-O3-C4 0°; C2-O3-C4-C5 156°; O3-C4-C5-C6 142°; C5-C6-C7-N8 175°; C6-C7-N8-H20 -173°   1.81
5          C1-C2-O3-C4 -2°; C2-O3-C4-C5 78°; O3-C4-C5-C6 142°; C5-C6-C7-N8 172°; C6-C7-N8-H20 -172°   1.82

**C=CO[C@@H](/C=C\C(N)=O)CC(C)=O**

conformer  shape                                                                                                                      energy above the lowest (kcal/mol)
1          C1-C2-O3-C4 -1°; C2-O3-C4-C5 75°; O3-C4-C5-C6 -158°; C5-C6-C7-N8 172°; C6-C7-N8-H20 -6°                                    0.00
2          C1-C2-O3-C4 179°; C2-O3-C4-C5 70°; O3-C4-C5-C6 -117°; C5-C6-C7-N8 -49°; C6-C7-N8-H20 -8°; hydrogen bond N8-H···O13 1.95 Å  0.93
3          C1-C2-O3-C4 -2°; C2-O3-C4-C5 76°; O3-C4-C5-C6 -164°; C5-C6-C7-N8 172°; C6-C7-N8-H20 -174°                                  1.05
4          C1-C2-O3-C4 0°; C2-O3-C4-C5 158°; O3-C4-C5-C6 -154°; C5-C6-C7-N8 173°; C6-C7-N8-H20 -3°                                    1.93
5          C1-C2-O3-C4 1°; C2-O3-C4-C5 81°; O3-C4-C5-C6 -139°; C5-C6-C7-N8 -176°; C6-C7-N8-H20 178°                                   2.61